Bond lengths and angles of [N-]=[N+]=N/C=C/c1ccco1 (computed, isolated molecules, atoms numbered as in the SMILES, hydrogens last)

| bond | length (Å) |
| --- | --- |
| N1=N2 | 1.134 |
| N2=N3 | 1.237 |
| N3-C4 | 1.408 |
| C4=C5 | 1.339 |
| C5-C6 | 1.439 |
| C6:C7 | 1.363 |
| C7:C8 | 1.430 |
| C8:C9 | 1.354 |
| C9:O10 | 1.361 |
| O10:C6 | 1.364 |

| angle | value (degrees) |
| --- | --- |
| N1-N2-N3 | 173.0 |
| N2-N3-C4 | 115.4 |
| N3-C4-C5 | 119.8 |
| C4-C5-C6 | 123.6 |
| C5-C6-C7 | 131.9 |
| C5-C6-O10 | 118.2 |
| C7-C6-O10 | 109.9 |
| C6-C7-C8 | 106.5 |
| C7-C8-C9 | 106.0 |
| C8-C9-O10 | 110.7 |
| C9-O10-C6 | 106.9 |